Computed forces (±0.2 kcal/mol/Å), one bond to hydrogen stretched or pressed. Atoms in the order of the SMILES, hydrogens last

molecule,bond,relaxed length (Å),length (Å),"force on H, away from its neighbour (kcal/mol/Å)",energy above the relaxed shape (kcal/mol)
CS/C=C\c1cccc(-c2ccc(Cl)cc2)c1,C1–H20,1.087,1.304,-91.0,12.2
OCSC[C@H]1CO1,C2–H9,1.096,1.205,-57.8,3.6
CC(C)NC(=S)Nc1ccc(C#N)cc1,N4–H23,1.008,1.310,-124.4,25.9